Calculated bond dissociation enthalpy by substituent (gas phase, 298.15 K, machine-learned potential, ±0.5 kcal/mol)

substituent,molecule,product,bond dissociation enthalpy (kcal/mol)
2-furyl,OCC(Br)c1ccco1,[CH2]O + Br[CH]c1ccco1,74.6
4-nitrophenyl,O=[N+]([O-])c1ccc(C(Br)CO)cc1,O=[N+]([O-])c1ccc([CH]Br)cc1 + [CH2]O,75.4
4-cyanophenyl,N#Cc1ccc(C(Br)CO)cc1,N#Cc1ccc([CH]Br)cc1 + [CH2]O,75.4
4-aminophenyl,Nc1ccc(C(Br)CO)cc1,Nc1ccc([CH]Br)cc1 + [CH2]O,76.3
4-pyridyl,OCC(Br)c1ccncc1,[CH2]O + Br[CH]c1ccncc1,76.6
ethynyl,C#CC(Br)CO,C#C[CH]Br + [CH2]O,77.0
cyano,N#CC(Br)CO,N#C[CH]Br + [CH2]O,79.6
dimethylphosphino,CP(C)C(Br)CO,CP(C)[CH]Br + [CH2]O,83.5
carbamoyl,NC(=O)C(Br)CO,NC(=O)[CH]Br + [CH2]O,83.7
chloro,OCC(Cl)Br,[CH2]O + Cl[CH]Br,86.2
bromo,OCC(Br)Br,[CH2]O + Br[CH]Br,86.8
dimethylamino,CN(C)C(Br)CO,CN(C)[CH]Br + [CH2]O,86.9
chloromethyl,OCC(Br)CCl,[CH2]O + ClC[CH]Br,87.4
H,OCCBr,[CH2]O + [CH2]Br,87.9
2-oxopropyl,CC(=O)CC(Br)CO,CC(=O)C[CH]Br + [CH2]O,88.1
hydroxy,OCC(O)Br,[CH2]O + O[CH]Br,88.1
fluoromethyl,OCC(Br)CF,[CH2]O + FC[CH]Br,88.2
benzyl,OCC(Br)Cc1ccccc1,[CH2]O + Br[CH]Cc1ccccc1,88.5
cyanomethyl,N#CCC(Br)CO,N#CC[CH]Br + [CH2]O,88.7
fluoro,OCC(F)Br,[CH2]O + F[CH]Br,90.0

substituent,molecule,product,bond dissociation enthalpy (kcal/mol)
carboxymethyl,O=C(O)CCc1cccc(-c2ccco2)c1,O=C(O)CCc1[c]ccc(-c2ccco2)c1 + [H],112.5
2-hydroxyethyl,OCCCc1cccc(-c2ccco2)c1,OCCCc1[c]ccc(-c2ccco2)c1 + [H],112.8
H,Cc1cccc(-c2ccco2)c1,Cc1[c]ccc(-c2ccco2)c1 + [H],113.0
fluoro,FCc1cccc(-c2ccco2)c1,FCc1[c]ccc(-c2ccco2)c1 + [H],113.0
carbamoyl,NC(=O)Cc1cccc(-c2ccco2)c1,NC(=O)Cc1[c]ccc(-c2ccco2)c1 + [H],113.4
methoxycarbonyl,COC(=O)Cc1cccc(-c2ccco2)c1,COC(=O)Cc1[c]ccc(-c2ccco2)c1 + [H],113.4

substituent,molecule,product,bond dissociation enthalpy (kcal/mol)
2-hydroxyethyl,O=C(OCCCO)OC[N+](=O)[O-],O=[C]OCCCO + [O]C[N+](=O)[O-],99.9
fluoro,O=C(OCF)OC[N+](=O)[O-],O=[C]OCF + [O]C[N+](=O)[O-],100.6
methoxymethyl,COCCOC(=O)OC[N+](=O)[O-],COCCO[C]=O + [O]C[N+](=O)[O-],100.8
4-methoxyphenyl,COc1ccc(COC(=O)OC[N+](=O)[O-])cc1,COc1ccc(CO[C]=O)cc1 + [O]C[N+](=O)[O-],100.9
chloro,O=C(OCCl)OC[N+](=O)[O-],O=[C]OCCl + [O]C[N+](=O)[O-],101.0
H,COC(=O)OC[N+](=O)[O-],CO[C]=O + [O]C[N+](=O)[O-],101.1